Bond dissociation enthalpy by substituent (calculated, isolated molecules, 298.15 K, ±0.5 kcal/mol):

substituent: molecule; product; bond dissociation enthalpy (kcal/mol)
dimethylamino: CN(C)c1cccnc1C(F)(F)F; CN(C)c1[c]ccnc1C(F)(F)F + [H]; 111.9
benzyl: FC(F)(F)c1ncccc1Cc1ccccc1; FC(F)(F)c1ncc[c]c1Cc1ccccc1 + [H]; 113.0
nitro: O=[N+]([O-])c1cccnc1C(F)(F)F; O=[N+]([O-])c1[c]ccnc1C(F)(F)F + [H]; 115.6
chloro: FC(F)(F)c1ncccc1Cl; FC(F)(F)c1ncc[c]c1Cl + [H]; 114.5
aminomethyl: NCc1cccnc1C(F)(F)F; NCc1[c]ccnc1C(F)(F)F + [H]; 112.4

acetamido: CC(=O)NCC#CCS(C)(=O)=O; [CH2]NC(C)=O + [C]#CCS(C)(=O)=O; 120.2
ethyl: CCCC#CCS(C)(=O)=O; [CH2]CC + [C]#CCS(C)(=O)=O; 127.1
carboxy: CS(=O)(=O)CC#CCC(=O)O; [C]#CCS(C)(=O)=O + [CH2]C(=O)O; 121.5
bromo: CS(=O)(=O)CC#CCBr; [C]#CCS(C)(=O)=O + [CH2]Br; 123.4
nitro: CS(=O)(=O)CC#CC[N+](=O)[O-]; [C]#CCS(C)(=O)=O + [CH2][N+](=O)[O-]; 122.6

hydroxy: O=C(O)CCCCCO; O=C(O)CC[CH]CCO + [H]; 98.0
amino: NCCCCCC(=O)O; NCC[CH]CCC(=O)O + [H]; 97.6
methyl: CCCCCCC(=O)O; CCC[CH]CCC(=O)O + [H]; 98.8
acetoxy: CC(=O)OCCCCCC(=O)O; CC(=O)OCC[CH]CCC(=O)O + [H]; 99.4
methoxycarbonyl: COC(=O)CCCCCC(=O)O; COC(=O)CC[CH]CCC(=O)O + [H]; 99.2